Geometry (calculated, gas phase, Å, at the energy minimum)

N#Cc1ccc(/C=C\C=N\Br)cc1, C10H7BrN2

Rotational constants (GHz): 1.127, 0.213, 0.184

20
C10H7BrN2
N 2.6619 1.3376 -4.1220
C 2.0197 1.1912 -3.1694
C 1.2267 1.0102 -1.9883
C 0.2968 -0.0281 -1.9249
C -0.4672 -0.1993 -0.7803
C -0.3113 0.6524 0.3185
C -1.1047 0.4993 1.5461
C -1.4179 -0.6517 2.1681
C -0.9262 -1.9661 1.7821
N -1.4141 -2.9831 2.3922
Br -0.6563 -4.6129 1.8226
C 0.6034 1.7076 0.2268
C 1.3757 1.8841 -0.9090
H 0.1703 -0.6858 -2.7723
H -1.2128 -0.9809 -0.7516
H -1.4542 1.4213 1.9959
H -2.0436 -0.6285 3.0499
H -0.1526 -2.0456 1.0234
H 0.7171 2.3857 1.0616
H 2.0892 2.6925 -0.9693

CC(C)(C)[C@@H]1CSC[C@@H]([N+](=O)[O-])C1, C9H17NO2S

Rotational constants (GHz): 1.018, 0.519, 0.411

30
C9H17NO2S
C -2.3961 0.7815 0.6009
C -0.8810 0.8707 0.8118
C -0.3264 1.8891 -0.1867
C -0.6383 1.3996 2.2257
C -0.2995 -0.5666 0.6704
C 1.0181 -0.8608 1.3935
S 2.4993 -0.1865 0.6104
C 2.3042 -1.0760 -0.9445
C 0.9835 -0.6897 -1.5837
N 0.8584 -1.3728 -2.9212
O 1.1002 -2.5699 -2.9704
O 0.5004 -0.6880 -3.8673
C -0.2401 -1.1093 -0.7679
H -2.6484 0.3705 -0.3769
H -2.8424 1.7745 0.6645
H -2.8596 0.1535 1.3633
H -0.6033 1.6379 -1.2113
H -0.7568 2.8681 0.0295
H 0.7569 1.9728 -0.1223
H -1.2047 2.3192 2.3747
H -0.9639 0.6815 2.9811
H 0.4138 1.6290 2.3959
H -1.0306 -1.2023 1.1840
H 1.0104 -0.4807 2.4116
H 1.1513 -1.9435 1.4536
H 2.3449 -2.1499 -0.7676
H 3.1394 -0.7956 -1.5842
H 0.9745 0.3664 -1.8240
H -1.1369 -0.8219 -1.3181
H -0.2273 -2.2010 -0.7248

CC(C)(C)[C@@H]1CSC[C@H]([N+](=O)[O-])C1, C9H17NO2S

Rotational constants (GHz): 0.974, 0.473, 0.367

30
C9H17NO2S
C -0.6722 -0.2156 -2.3931
C 0.3059 -0.7967 -1.3687
C -0.2098 -2.1618 -0.9123
C 1.6530 -0.9853 -2.0710
C 0.4765 0.1968 -0.1869
C 1.5014 -0.2760 0.8444
S 1.8920 0.9852 2.0776
C 0.2216 1.2312 2.7007
C -0.6995 1.6165 1.5569
N -2.0642 1.9099 2.1213
O -2.5200 3.0298 1.9483
O -2.6281 1.0046 2.7190
C -0.8483 0.5185 0.5124
H -0.6746 -0.8335 -3.2914
H -1.6938 -0.1865 -2.0178
H -0.3834 0.7964 -2.6828
H -1.1882 -2.0887 -0.4382
H -0.3117 -2.8214 -1.7749
H 0.4756 -2.6408 -0.2131
H 2.0864 -0.0237 -2.3520
H 2.3721 -1.5161 -1.4485
H 1.5173 -1.5709 -2.9804
H 0.8626 1.1262 -0.6211
H 2.4562 -0.5100 0.3791
H 1.1495 -1.1699 1.3623
H -0.1432 0.3266 3.1864
H 0.2774 2.0288 3.4404
H -0.3800 2.5533 1.1080
H -1.2396 -0.3705 1.0107
H -1.5908 0.8435 -0.2153

c1ccc(CO[C@@]23CCCC[C@@H]2CNCC3)nc1, C15H22N2O

Rotational constants (GHz): 0.840, 0.231, 0.215

40
C15H22N2O
C -0.7437 5.3519 -0.7222
C -1.4654 4.2434 -1.1414
C -0.9972 2.9756 -0.8210
C 0.1830 2.8701 -0.0924
C 0.7678 1.5425 0.3047
O -0.0183 0.5013 -0.2202
C 0.1685 -0.7918 0.3845
C -0.3447 -0.7617 1.8429
C -1.3432 -1.8721 2.1656
C -0.8376 -3.1958 1.6148
C -0.7861 -3.1485 0.0816
C -0.6746 -1.7264 -0.4917
C -0.1131 -1.7668 -1.9118
N 1.2788 -2.2086 -1.8804
C 2.1151 -1.2690 -1.1420
C 1.6372 -1.2120 0.3004
N 0.8895 3.9305 0.3137
C 0.4241 5.1402 0.0012
H -1.0703 6.3563 -0.9471
H -2.3779 4.3629 -1.7089
H -1.5193 2.0805 -1.1203
H 1.7965 1.4987 -0.0673
H 0.8176 1.5031 1.3975
H -0.8095 0.2091 2.0184
H 0.5024 -0.8420 2.5291
H -1.4905 -1.9245 3.2449
H -2.3171 -1.6423 1.7262
H -1.4656 -4.0229 1.9450
H 0.1598 -3.3821 2.0219
H -1.6966 -3.5907 -0.3278
H 0.0477 -3.7425 -0.2911
H -1.6702 -1.2772 -0.5393
H -0.2232 -0.7761 -2.3685
H -0.6861 -2.4819 -2.5048
H 1.6237 -2.3058 -2.8252
H 2.0827 -0.2581 -1.5728
H 3.1472 -1.6165 -1.1796
H 1.7378 -2.2011 0.7512
H 2.2556 -0.5291 0.8861
H 1.0152 5.9791 0.3459

c1ccc(CO[C@@]23CCCC[C@H]2CNCC3)nc1, C15H22N2O

Rotational constants (GHz): 0.679, 0.271, 0.245

40
C15H22N2O
C -2.1251 3.9851 -2.2701
C -0.8433 3.4558 -2.2244
C -0.6101 2.3246 -1.4529
C -1.6770 1.7671 -0.7555
C -1.5265 0.5404 0.1010
O -0.1873 0.1158 0.0718
C 0.1380 -1.0597 0.8310
C -0.6490 -2.2689 0.3311
C -0.4009 -2.5238 -1.1514
C 1.0884 -2.7096 -1.4286
C 1.9031 -1.5278 -0.9109
C 1.6343 -1.2802 0.5690
C 2.4504 -0.1241 1.1277
N 2.1918 0.0126 2.5583
C 0.7909 0.3277 2.8217
C -0.0754 -0.8175 2.3239
N -2.9159 2.2683 -0.7912
C -3.1226 3.3544 -1.5362
H -2.3529 4.8624 -2.8573
H -0.0375 3.9145 -2.7798
H 0.3673 1.8732 -1.3825
H -1.8557 0.7900 1.1142
H -2.2056 -0.2269 -0.2835
H -0.3245 -3.1353 0.9140
H -1.7138 -2.1409 0.5368
H -0.7732 -1.6761 -1.7318
H -0.9582 -3.4039 -1.4753
H 1.4312 -3.6234 -0.9332
H 1.2585 -2.8463 -2.4975
H 1.6481 -0.6299 -1.4781
H 2.9697 -1.7124 -1.0583
H 1.9151 -2.1769 1.1320
H 2.2041 0.7883 0.5668
H 3.5121 -0.3308 0.9860
H 2.7811 0.7387 2.9418
H 0.6606 0.4543 3.8960
H 0.4740 1.2586 2.3300
H -1.1288 -0.6239 2.5344
H 0.1998 -1.7298 2.8568
H -4.1355 3.7362 -1.5457

O=C[C@@H]1CCC[C@@H](C2CC2)C1, C10H16O

Rotational constants (GHz): 1.910, 0.705, 0.624

27
C10H16O
O -2.7835 1.6176 1.1081
C -2.1393 0.6612 1.4640
C -0.6711 0.6755 1.8123
C 0.0029 2.0013 1.4777
C 0.1822 2.1817 -0.0270
C 0.9104 0.9957 -0.6492
C 0.1886 -0.3179 -0.3605
C 0.8945 -1.4925 -0.9831
C 0.1122 -2.7213 -1.3456
C 0.6515 -1.8211 -2.4265
C 0.0315 -0.5119 1.1464
H -2.6271 -0.3277 1.5736
H -0.6504 0.5114 2.8972
H -0.5838 2.8232 1.8867
H 0.9819 2.0210 1.9636
H -0.7991 2.2890 -0.4931
H 0.7283 3.1052 -0.2231
H 1.9271 0.9316 -0.2453
H 1.0058 1.1291 -1.7282
H -0.8131 -0.2574 -0.8081
H 1.9020 -1.6574 -0.6193
H -0.9534 -2.6983 -1.1667
H 0.5745 -3.6871 -1.2122
H -0.0575 -1.2037 -2.9593
H 1.4774 -2.1805 -3.0206
H -0.5157 -1.4369 1.3463
H 1.0231 -0.6296 1.5920